**Conformers, calculated (isolated molecules, atoms numbered as in the SMILES, hydrogens last, ±0.1 kcal/mol)**

**CS[C@@H]1[C@@H](C#N)NC[C@]1(CN)B(O)O**

conformer: shape | ΔE (kcal/mol)
1: C1-S2-C3-C4 -67°; C8-C9-C10-N11 -176°; C9-C10-N11-H25 176°; C8-C9-B12-O13 146°; C9-B12-O13-H27 3°; hydrogen bond O13-H···N11 1.87 Å; hydrogen bond O14-H···N7 1.97 Å | 0.00
2: C1-S2-C3-C4 -171°; C8-C9-C10-N11 -63°; C9-C10-N11-H25 -77°; C8-C9-B12-O13 -34°; C9-B12-O13-H27 -4°; hydrogen bond O13-H···N7 2.01 Å | 0.71
3: C1-S2-C3-C4 -95°; C8-C9-C10-N11 -66°; C9-C10-N11-H25 165°; C8-C9-B12-O13 135°; C9-B12-O13-H27 176° | 7.86
4: C1-S2-C3-C4 -167°; C8-C9-C10-N11 -61°; C9-C10-N11-H25 -166°; C8-C9-B12-O13 156°; C9-B12-O13-H27 180° | 8.17
5: C1-S2-C3-C4 -153°; C8-C9-C10-N11 51°; C9-C10-N11-H25 86°; C8-C9-B12-O13 155°; C9-B12-O13-H27 180° | 8.47

**CS[C@@H]1[C@@H]([C@H](C)CB(O)O)[C@@H](Oc2nnon2)C[C@H]1C(C)=O**

1: C1-S2-C3-C4 60°; C3-C4-C5-C6 163°; C4-C5-C7-B8 60°; C5-C7-B8-O9 75°; C7-B8-O9-H34 -174° | 0.00
2: C1-S2-C3-C4 56°; C3-C4-C5-C6 172°; C4-C5-C7-B8 -169°; C5-C7-B8-O9 21°; C7-B8-O9-H34 177° | 2.12
3: C1-S2-C3-C4 -68°; C3-C4-C5-C6 58°; C4-C5-C7-B8 -67°; C5-C7-B8-O9 168°; C7-B8-O9-H34 176° | 3.70
4: C1-S2-C3-C4 57°; C3-C4-C5-C6 60°; C4-C5-C7-B8 83°; C5-C7-B8-O9 -103°; C7-B8-O9-H34 6° | 3.83
5: C1-S2-C3-C4 -177°; C3-C4-C5-C6 170°; C4-C5-C7-B8 -170°; C5-C7-B8-O9 -160°; C7-B8-O9-H34 -176° | 4.61

**CS[C@@H]1[C@@H]([C@H](C)CB(O)O)[C@H](Oc2nnon2)C[C@@H]1C(C)=O**

1: C1-S2-C3-C4 -147°; C3-C4-C5-C6 -69°; C4-C5-C7-B8 49°; C5-C7-B8-O9 29°; C7-B8-O9-H34 -179° | 0.00
2: C1-S2-C3-C4 -69°; C3-C4-C5-C6 -176°; C4-C5-C7-B8 69°; C5-C7-B8-O9 67°; C7-B8-O9-H34 -179° | 0.42
3: C1-S2-C3-C4 60°; C3-C4-C5-C6 -65°; C4-C5-C7-B8 -174°; C5-C7-B8-O9 36°; C7-B8-O9-H34 178° | 0.49
4: C1-S2-C3-C4 -70°; C3-C4-C5-C6 52°; C4-C5-C7-B8 -67°; C5-C7-B8-O9 -21°; C7-B8-O9-H34 -179° | 1.69
5: C1-S2-C3-C4 48°; C3-C4-C5-C6 -65°; C4-C5-C7-B8 -80°; C5-C7-B8-O9 145°; C7-B8-O9-H34 176° | 1.87

**CS[C@@H]1[C@@H]2[C@@H](C(=O)O)CO[C@@]2(N)N([Si](C)(C)C)[C@H]1C(F)(F)F**

1: C1-S2-C3-C4 -170°; C4-C5-C6-O7 0°; C5-C6-O8-H29 -179°; O10-C11-N12-H32 170°; C11-N13-Si14-C15 102° | 0.00
2: C1-S2-C3-C4 -169°; C4-C5-C6-O7 133°; C5-C6-O8-H29 -178°; O10-C11-N12-H32 48°; C11-N13-Si14-C15 -16° | 0.41
3: C1-S2-C3-C4 -74°; C4-C5-C6-O7 -9°; C5-C6-O8-H29 -180°; O10-C11-N12-H32 62°; C11-N13-Si14-C15 -17° | 0.83
4: C1-S2-C3-C4 -77°; C4-C5-C6-O7 -113°; C5-C6-O8-H29 -178°; O10-C11-N12-H32 63°; C11-N13-Si14-C15 -135° | 1.09